**Computed electron affinities of radicals (gas phase, 298.15 K, ±0.4 kcal/mol)**

radical: anion; electron affinity (kcal/mol)
CC=C[S]: CC=C[S-]; 47.5
[CH2]S(=O)(=O)OC=CC: [CH2-]S(=O)(=O)OC=CC; 60.8